Distorted molecules: calculated positions (nm), displacements from the relaxed shape (nm), forces (kJ/mol/nm, ±9) and work on the way back, half of force times distance (kJ/mol); atoms in the order of the SMILES, hydrogens last

**C=C(C)[C@H](O)/C=C/C(C)C**

| atom | x (nm) | y (nm) | z (nm) | dx (nm) | dy (nm) | dz (nm) | Fx (kJ/mol/nm) | Fy (kJ/mol/nm) | Fz (kJ/mol/nm) | work (kJ/mol) |
| --- | --- | --- | --- | --- | --- | --- | --- | --- | --- | --- |
| C1 | 0.0367 | -0.3719 | -0.0393 | 0.0000 | 0.0000 | 0.0000 | -6 | 12 | 30 | 0.0 |
| C2 | 0.0817 | -0.2465 | -0.0395 | 0.0000 | 0.0000 | 0.0000 | 35 | -88 | 41 | 0.0 |
| C3 | 0.1573 | -0.1869 | -0.1544 | 0.0000 | 0.0000 | 0.0000 | 2712 | -4690 | 2029 | 0.0 |
| C4 | 0.0590 | -0.1533 | 0.0768 | 0.0000 | 0.0000 | 0.0000 | 19 | -50 | 12 | 0.0 |
| O5 | 0.0103 | -0.2281 | 0.1877 | 0.0000 | 0.0000 | 0.0000 | 7 | 9 | -25 | 0.0 |
| C6 | -0.0378 | -0.0444 | 0.0408 | 0.0000 | 0.0000 | 0.0000 | -5 | 30 | -9 | 0.0 |
| C7 | -0.0084 | 0.0856 | 0.0446 | 0.0000 | 0.0000 | 0.0000 | 30 | 1 | 0 | 0.0 |
| C8 | -0.1024 | 0.1969 | 0.0097 | 0.0000 | 0.0000 | 0.0000 | 1 | -9 | -11 | 0.0 |
| C9 | -0.0495 | 0.2754 | -0.1102 | 0.0000 | 0.0000 | 0.0000 | 13 | -10 | 26 | 0.0 |
| C10 | -0.1222 | 0.2894 | 0.1296 | 0.0000 | 0.0000 | 0.0000 | -27 | -14 | 1 | 0.0 |
| H11 | -0.0163 | -0.4120 | 0.0456 | 0.0000 | 0.0000 | 0.0000 | -11 | -4 | 4 | 0.0 |
| H12 | 0.0539 | -0.4362 | -0.1245 | 0.0000 | 0.0000 | 0.0000 | 7 | -11 | -11 | 0.0 |
| H13 | 0.1126 | -0.1090 | -0.1884 | 0.0060 | -0.0106 | 0.0047 | -2855 | 4945 | -2164 | 39.9 |
| H14 | 0.1680 | -0.2590 | -0.2351 | 0.0000 | 0.0000 | 0.0000 | 52 | -61 | 44 | 0.0 |
| H15 | 0.2569 | -0.1553 | -0.1229 | 0.0000 | 0.0000 | 0.0000 | 59 | -89 | 37 | 0.0 |
| H16 | 0.1553 | -0.1070 | 0.1024 | 0.0000 | 0.0000 | 0.0000 | -9 | -2 | 1 | 0.0 |
| H17 | -0.0180 | -0.1648 | 0.2539 | 0.0000 | 0.0000 | 0.0000 | -7 | 9 | 20 | 0.0 |
| H18 | -0.1369 | -0.0778 | 0.0115 | 0.0000 | 0.0000 | 0.0000 | -8 | -5 | -4 | 0.0 |
| H19 | 0.0921 | 0.1156 | 0.0744 | 0.0000 | 0.0000 | 0.0000 | -15 | 0 | -3 | 0.0 |
| H20 | -0.1987 | 0.1526 | -0.0171 | 0.0000 | 0.0000 | 0.0000 | -1 | 4 | 4 | 0.0 |
| H21 | -0.1173 | 0.3568 | -0.1358 | 0.0000 | 0.0000 | 0.0000 | -4 | 10 | -7 | 0.0 |
| H22 | -0.0380 | 0.2112 | -0.1974 | 0.0000 | 0.0000 | 0.0000 | -1 | -2 | -6 | 0.0 |
| H23 | 0.0480 | 0.3189 | -0.0871 | 0.0000 | 0.0000 | 0.0000 | -12 | -1 | -5 | 0.0 |
| H24 | -0.1905 | 0.3707 | 0.1050 | 0.0000 | 0.0000 | 0.0000 | 5 | -5 | -3 | 0.0 |
| H25 | -0.1626 | 0.2351 | 0.2150 | 0.0000 | 0.0000 | 0.0000 | 5 | 10 | -8 | 0.0 |
| H26 | -0.0270 | 0.3335 | 0.1595 | 0.0000 | 0.0000 | 0.0000 | 16 | 10 | 9 | 0.0 |

Sum of the work: 39.9 kJ/mol. Energy above the relaxed shape: 35.1 kJ/mol

**Cc1ccc([C@H]2C=C(c3ccncc3)C2)cc1**

| atom | x (nm) | y (nm) | z (nm) | dx (nm) | dy (nm) | dz (nm) | Fx (kJ/mol/nm) | Fy (kJ/mol/nm) | Fz (kJ/mol/nm) | work (kJ/mol) |
| --- | --- | --- | --- | --- | --- | --- | --- | --- | --- | --- |
| C1 | -0.3409 | -0.1374 | -0.4071 | 0.0037 | -0.0026 | -0.0035 | 932 | 6029 | 5077 | 15.0 |
| C2 | -0.2573 | -0.1349 | -0.2750 | -0.0066 | 0.0009 | 0.0114 | 1026 | 707 | -3324 | 22.0 |
| C3 | -0.1644 | -0.0186 | -0.2501 | 0.0177 | 0.0015 | -0.0013 | -5883 | -1865 | -3666 | 51.1 |
| C4 | -0.1055 | -0.0224 | -0.1351 | -0.0082 | -0.0029 | 0.0038 | 4299 | 3375 | 2019 | 18.7 |
| C5 | -0.0805 | -0.1319 | -0.0671 | -0.0022 | 0.0030 | -0.0045 | 512 | -4908 | 2962 | 14.6 |
| C6 | 0.0373 | -0.1235 | 0.0739 | 0.0246 | 0.0107 | 0.0172 | -2845 | -11625 | -8829 | 173.1 |
| C7 | 0.1571 | -0.0663 | 0.0331 | 0.0102 | -0.0013 | -0.0087 | -1886 | 5655 | 6566 | 41.9 |
| C8 | 0.1292 | 0.0384 | 0.1472 | 0.0066 | 0.0125 | 0.0092 | 1902 | -4252 | -5819 | 47.1 |
| C9 | 0.2097 | 0.1424 | 0.2013 | 0.0119 | 0.0067 | 0.0043 | -1474 | -190 | 2209 | 4.7 |
| C10 | 0.1454 | 0.1876 | 0.3148 | -0.0001 | -0.0205 | 0.0108 | 4594 | 6638 | 1133 | 62.2 |
| C11 | 0.2179 | 0.3191 | 0.3719 | -0.0022 | 0.0072 | 0.0135 | 2729 | -4923 | -4502 | 51.1 |
| N12 | 0.3423 | 0.3626 | 0.3335 | 0.0016 | 0.0146 | 0.0194 | -1833 | -1064 | -262 | 11.8 |
| C13 | 0.3947 | 0.2932 | 0.2299 | 0.0046 | 0.0149 | 0.0187 | 3042 | 670 | -3199 | 17.9 |
| C14 | 0.3402 | 0.1905 | 0.1629 | 0.0162 | 0.0175 | 0.0128 | -4615 | -1326 | 2025 | 36.0 |
| C15 | -0.0063 | -0.0392 | 0.1630 | 0.0099 | -0.0124 | -0.0049 | -3145 | 8855 | 9895 | 94.7 |
| C16 | -0.1462 | -0.2531 | -0.1122 | -0.0001 | -0.0027 | -0.0120 | 2780 | 2106 | 3835 | 26.0 |
| C17 | -0.2354 | -0.2577 | -0.2117 | -0.0043 | -0.0069 | -0.0010 | 5572 | 16840 | 3424 | 71.8 |
| H18 | -0.2865 | -0.0860 | -0.4776 | 0.0183 | -0.0112 | 0.0077 | 893 | 1352 | -1649 | 5.7 |
| H19 | -0.3710 | -0.2176 | -0.4451 | -0.0088 | 0.0180 | -0.0044 | -1368 | -7298 | -2488 | 54.2 |
| H20 | -0.4395 | -0.0921 | -0.3934 | 0.0016 | 0.0003 | -0.0178 | 245 | 853 | 200 | 1.5 |
| H21 | -0.1641 | 0.0762 | -0.3055 | 0.0310 | 0.0057 | 0.0012 | -407 | -762 | -165 | 8.6 |
| H22 | -0.0394 | 0.0608 | -0.1130 | 0.0050 | -0.0104 | -0.0006 | -148 | 495 | 359 | 3.1 |
| H23 | 0.0351 | -0.2423 | 0.1036 | 0.0148 | -0.0073 | 0.0058 | 229 | 2587 | -614 | 9.5 |
| H24 | 0.2290 | -0.0898 | -0.0297 | -0.0015 | -0.0053 | -0.0058 | 3176 | -972 | -2762 | -8.2 |
| H25 | 0.0463 | 0.1901 | 0.3425 | -0.0019 | 0.0064 | -0.0019 | -1948 | -1009 | 371 | 1.7 |
| H26 | 0.1884 | 0.3736 | 0.4477 | 0.0072 | 0.0047 | 0.0058 | -2232 | 2216 | 3607 | -7.6 |
| H27 | 0.4887 | 0.3196 | 0.1576 | 0.0009 | 0.0107 | -0.0184 | -1466 | 542 | 2847 | 24.0 |
| H28 | 0.3586 | 0.1381 | 0.0776 | -0.0110 | 0.0173 | 0.0106 | 2158 | -576 | -2364 | 29.4 |
| H29 | -0.0177 | -0.0736 | 0.2803 | 0.0138 | -0.0062 | 0.0123 | -17 | 541 | -2808 | 19.1 |
| H30 | -0.0961 | 0.0368 | 0.1404 | 0.0020 | -0.0038 | -0.0025 | 1634 | -1908 | 350 | -4.8 |
| H31 | -0.1302 | -0.3339 | -0.0466 | 0.0022 | 0.0074 | -0.0036 | 306 | -1344 | 247 | 5.1 |
| H32 | -0.2629 | -0.3343 | -0.2314 | 0.0195 | 0.0078 | 0.0068 | -6758 | -15439 | -4673 | 142.0 |

Sum of the work: 1042.6 kJ/mol. Energy above the relaxed shape: 1047.0 kJ/mol